# Calculated electron affinities of radicals (gas phase, 298.15 K, ±3 kJ/mol)

radical: anion | electron affinity (kJ/mol)
- C=C[C](CC(C=C)c1ccc(OC)cc1)C(N)=O: C=C[C-](CC(C=C)c1ccc(OC)cc1)C(N)=O | 178.0
- C=C[C](CC(C=C)c1ccccc1)C(=O)O: C=C[C-](CC(C=C)c1ccccc1)C(=O)O | 202.1
- C=CC(CC(C=C)c1ccc(OC)cc1)C([NH])=O: C=CC(CC(C=C)c1ccc(OC)cc1)C([NH-])=O | 307.0
- C=CC(CC(C=C)c1ccc(F)cc1)B([O])O: C=CC(CC(C=C)c1ccc(F)cc1)B([O-])O | 321.1
- C=CC(CC(C=C)c1ccc(Cl)cc1)B([O])O: C=CC(CC(C=C)c1ccc(Cl)cc1)B([O-])O | 336.8
- C=CC(CC(C=C)c1ccccc1)C([O])=O: C=CC(CC(C=C)c1ccccc1)C(=O)[O-] | 360.5